Calculated positions (Å) and forces (eV/Å, ±0.009), one bond to hydrogen stretched or pressed. Atoms in the order of the SMILES, hydrogens last

molecule,bond,relaxed length (Å),length (Å),"force on H, away from its neighbour (eV/Å)",energy above the relaxed shape (eV)
O=C(O)[C@@H](CCO)OC(F)(F)F,C6–H17,1.10,0.97,6.22,0.36

# O=C(O)[C@@H](CCO)OC(F)(F)F

{"atoms": ["O", "C", "O", "C", "C", "C", "O", "O", "C", "F", "F", "F", "H", "H", "H", "H", "H", "H", "H"],
 "positions": [[2.07, -1.07, 1.65], [0.99, -0.55, 1.63], [0.33, -0.15, 2.73], [0.19, -0.19, 0.39], [0.28, 1.3, 0.1], [-0.63, 1.69, -1.04], [-1.96, 1.42, -0.63], [0.74, -0.88, -0.74], [0.17, -2.06, -1.02], [0.87, -2.63, -1.98], [-1.09, -1.91, -1.46], [0.12, -2.88, 0.03], [0.89, -0.36, 3.49], [-0.85, -0.47, 0.54], [1.31, 1.55, -0.13], [-0.02, 1.84, 1.0], [-0.52, 2.63, -1.23], [-0.37, 1.12, -1.94], [-2.54, 1.48, -1.39]],
 "forces": [[-0.01, 0.01, 0.0], [0.03, -0.01, 0.0], [0.0, 0.0, 0.01], [0.0, 0.03, 0.02], [0.0, -0.13, 0.02], [-0.53, -5.79, 1.08], [-0.17, -0.06, 0.02], [-0.01, -0.01, 0.0], [0.02, 0.01, 0.0], [0.0, 0.0, -0.01], [0.0, -0.01, 0.0], [-0.01, -0.01, 0.01], [-0.01, 0.01, -0.01], [0.01, 0.01, 0.0], [0.01, 0.0, 0.0], [-0.01, 0.01, 0.01], [0.68, 6.07, -1.19], [0.0, -0.11, 0.03], [0.01, 0.0, 0.03]]}